**Conformers, computed (isolated molecules, atoms numbered as in the SMILES, hydrogens last, machine-learned potential, ±0.4 kJ/mol)**

CN(C)[C@H]1C[C@H](C(F)(F)F)C(=O)O1:

| conformer | shape | ΔE (kJ/mol) |
| --- | --- | --- |
| 1 | C1-N2-C4-C5 -56°; C5-C6-C7-F8 -63° | 0.0 |
| 2 | C1-N2-C4-C5 167°; C5-C6-C7-F8 -177° | 1.5 |
| 3 | C1-N2-C4-C5 -167°; C5-C6-C7-F8 -62° | 7.4 |
| 4 | C1-N2-C4-C5 62°; C5-C6-C7-F8 63° | 10.9 |
| 5 | C1-N2-C4-C5 77°; C5-C6-C7-F8 -63° | 14.7 |

CN(C)[C@H]1C[C@@H](C(N)=O)OC1=O:

| conformer | shape | ΔE (kJ/mol) |
| --- | --- | --- |
| 1 | C1-N2-C4-C5 -71°; C5-C6-C7-N8 112°; C6-C7-N8-H23 8° | 0.0 |
| 2 | C1-N2-C4-C5 53°; C5-C6-C7-N8 111°; C6-C7-N8-H23 6° | 0.8 |
| 3 | C1-N2-C4-C5 68°; C5-C6-C7-N8 113°; C6-C7-N8-H23 7° | 3.9 |

CN(C)[C@H]1C[C@H](C2CC2)OC1=O:

| conformer | shape | ΔE (kJ/mol) |
| --- | --- | --- |
| 1 | C1-N2-C4-C5 -72°; C5-C6-C7-C8 -83° | 0.0 |
| 2 | C1-N2-C4-C5 -167°; C5-C6-C7-C8 90° | 0.8 |
| 3 | C1-N2-C4-C5 -64°; C5-C6-C7-C8 90° | 1.0 |
| 4 | C1-N2-C4-C5 55°; C5-C6-C7-C8 -84° | 2.3 |
| 5 | C1-N2-C4-C5 55°; C5-C6-C7-C8 162° | 2.5 |

CN(C)[C@H]1C[C@@H](C2CC2)OC1=O:

| conformer | shape | ΔE (kJ/mol) |
| --- | --- | --- |
| 1 | C1-N2-C4-C5 162°; C5-C6-C7-C8 -160° | 0.0 |
| 2 | C1-N2-C4-C5 163°; C5-C6-C7-C8 79° | 0.8 |
| 3 | C1-N2-C4-C5 54°; C5-C6-C7-C8 -89° | 1.5 |
| 4 | C1-N2-C4-C5 175°; C5-C6-C7-C8 151° | 2.5 |
| 5 | C1-N2-C4-C5 -71°; C5-C6-C7-C8 -29° | 3.7 |

CN(C)[C@H]1C[C@H](C=O)C(=O)O1:

| conformer | shape | ΔE (kJ/mol) |
| --- | --- | --- |
| 1 | C1-N2-C4-C5 -56°; C5-C6-C7-O8 8° | 0.0 |
| 2 | C1-N2-C4-C5 -64°; C5-C6-C7-O8 0° | 2.1 |
| 3 | C1-N2-C4-C5 72°; C5-C6-C7-O8 10° | 9.2 |
| 4 | C1-N2-C4-C5 -177°; C5-C6-C7-O8 4° | 11.2 |
| 5 | C1-N2-C4-C5 77°; C5-C6-C7-O8 10° | 15.1 |

CN(C)[C@H]1C[C@@H](C=O)C(=O)O1:

| conformer | shape | ΔE (kJ/mol) |
| --- | --- | --- |
| 1 | C1-N2-C4-C5 172°; C5-C6-C7-O8 -8° | 0.0 |
| 2 | C1-N2-C4-C5 60°; C5-C6-C7-O8 -12° | 13.5 |
| 3 | C1-N2-C4-C5 -54°; C5-C6-C7-O8 -9° | 18.3 |